## Conformers, computed (isolated molecules, atoms numbered as in the SMILES, hydrogens last, machine-learned potential, ±0.4 kJ/mol)

### Cc1ccc(/C=C/C=C/C=C\[C@H]2CO2)cc1

conformer: shape, ΔE (kJ/mol)
1: C4-C5-C6-C7 170°; C6-C7-C8-C9 179°; C8-C9-C10-C11 -180°; C10-C11-C12-C13 149°, 0.0
2: C4-C5-C6-C7 -180°; C6-C7-C8-C9 -179°; C8-C9-C10-C11 -179°; C10-C11-C12-C13 -77°, 4.2
3: C4-C5-C6-C7 -1°; C6-C7-C8-C9 180°; C8-C9-C10-C11 -179°; C10-C11-C12-C13 -82°, 4.5
4: C4-C5-C6-C7 -7°; C6-C7-C8-C9 -180°; C8-C9-C10-C11 37°; C10-C11-C12-C13 180°, 13.0

### Cc1ccc(\C=C/C=C/C=C/[C@H]2CO2)cc1

1: C4-C5-C6-C7 41°; C6-C7-C8-C9 -177°; C8-C9-C10-C11 179°; C10-C11-C12-C13 151°, 0.0
2: C4-C5-C6-C7 -143°; C6-C7-C8-C9 -177°; C8-C9-C10-C11 179°; C10-C11-C12-C13 -69°, 2.7
3: C4-C5-C6-C7 38°; C6-C7-C8-C9 -175°; C8-C9-C10-C11 -180°; C10-C11-C12-C13 -69°, 2.8
4: C4-C5-C6-C7 -39°; C6-C7-C8-C9 175°; C8-C9-C10-C11 -28°; C10-C11-C12-C13 -71°, 15.1
5: C4-C5-C6-C7 -40°; C6-C7-C8-C9 -36°; C8-C9-C10-C11 -179°; C10-C11-C12-C13 -68°, 19.4

### Cc1ccc(/C=C/C=C/C=C/CN)cc1

1: C4-C5-C6-C7 -178°; C6-C7-C8-C9 -179°; C8-C9-C10-C11 180°; C10-C11-C12-N13 -124°; C11-C12-N13-H29 -177°, 0.0
2: C4-C5-C6-C7 -172°; C6-C7-C8-C9 -178°; C8-C9-C10-C11 -180°; C10-C11-C12-N13 -117°; C11-C12-N13-H29 52°, 0.3
3: C4-C5-C6-C7 2°; C6-C7-C8-C9 -179°; C8-C9-C10-C11 -180°; C10-C11-C12-N13 7°; C11-C12-N13-H29 67°, 1.4
4: C4-C5-C6-C7 0°; C6-C7-C8-C9 179°; C8-C9-C10-C11 -28°; C10-C11-C12-N13 -115°; C11-C12-N13-H29 52°, 13.3

### Cc1ccc(/C=C/C=C\C=C/CN)cc1

1: C4-C5-C6-C7 3°; C6-C7-C8-C9 -178°; C8-C9-C10-C11 -179°; C10-C11-C12-N13 -123°; C11-C12-N13-H29 -177°, 0.0
2: C4-C5-C6-C7 -172°; C6-C7-C8-C9 -179°; C8-C9-C10-C11 -179°; C10-C11-C12-N13 -112°; C11-C12-N13-H29 55°, 0.0
3: C4-C5-C6-C7 178°; C6-C7-C8-C9 -179°; C8-C9-C10-C11 -177°; C10-C11-C12-N13 -69°; C11-C12-N13-H29 -52°, 5.2
4: C4-C5-C6-C7 178°; C6-C7-C8-C9 175°; C8-C9-C10-C11 -51°; C10-C11-C12-N13 -136°; C11-C12-N13-H29 -176°, 6.2